Conformers of CC(C)[C@H]1CC[C@@H](N)[C@H](CN)C1, calculated (gas phase, atoms numbered as in the SMILES, hydrogens last, ±0.4 kJ/mol)

{"conformer": "1", "shape": "C1-C2-C4-C5 180°; C6-C7-N8-H26 -60°; C7-C9-C10-N11 65°; C9-C10-N11-H31 58°; C2 on C4 axial; N8 on C7 equatorial; C10 on C9 equatorial; hydrogen bond N8-H···N11 2.15 Å", "energy_above_the_lowest_kj_per_mol": 0.0}
{"conformer": "2", "shape": "C1-C2-C4-C5 -178°; C6-C7-N8-H26 -171°; C7-C9-C10-N11 -56°; C9-C10-N11-H31 175°; C2 on C4 axial; N8 on C7 equatorial; C10 on C9 equatorial", "energy_above_the_lowest_kj_per_mol": 4.8}
{"conformer": "3", "shape": "C1-C2-C4-C5 -179°; C6-C7-N8-H26 -54°; C7-C9-C10-N11 -61°; C9-C10-N11-H31 -61°; C2 on C4 axial; N8 on C7 equatorial; C10 on C9 equatorial", "energy_above_the_lowest_kj_per_mol": 5.6}
{"conformer": "4", "shape": "C1-C2-C4-C5 -68°; C6-C7-N8-H26 -178°; C7-C9-C10-N11 177°; C9-C10-N11-H31 -171°; C2 on C4 equatorial; N8 on C7 axial; C10 on C9 axial", "energy_above_the_lowest_kj_per_mol": 6.4}
{"conformer": "5", "shape": "C1-C2-C4-C5 179°; C6-C7-N8-H26 -58°; C7-C9-C10-N11 177°; C9-C10-N11-H31 -168°; C2 on C4 equatorial; N8 on C7 axial; C10 on C9 axial", "energy_above_the_lowest_kj_per_mol": 10.7}